Calculated vibrations (gas phase, harmonic)

**C[Si](C)(C)N(O)[C@@H]1CCCO1, C7H17NO2Si**

Frequencies (harmonic, cm-1): 41, 47, 73, 124, 139, 151, 161, 177, 184, 204, 214, 233, 267, 296, 313, 375, 390, 557, 594, 632, 682, 692, 702, 703, 734, 772, 773, 857, 867, 868, 874, 890, 922, 946, 962, 991, 1053, 1092, 1142, 1151, 1220, 1230, 1274, 1285, 1287, 1292, 1315, 1330, 1336, 1352, 1392, 1410, 1453, 1463, 1465, 1466, 1471, 1482, 1486, 1502, 1528, 3025, 3029, 3030, 3032, 3062, 3073, 3086, 3110, 3112, 3112, 3115, 3119, 3119, 3120, 3130, 3140, 3810
Zero-point energy: 150.3 kcal/mol
Entropy at 298.15 K (vibrations below 60 cm^-1 counted as 60): 495.5 J/(mol K)
Rotational constants (GHz): 1.739, 0.605, 0.586

**c1ccc(Cc2ccn[nH]2)cc1, C10H10N2**

Frequencies (harmonic, cm-1): 17, 26, 70, 217, 235, 313, 332, 410, 483, 554, 591, 628, 649, 688, 700, 715, 784, 794, 834, 862, 891, 930, 936, 943, 990, 1008, 1019, 1034, 1050, 1056, 1100, 1130, 1173, 1198, 1200, 1231, 1236, 1297, 1313, 1335, 1364, 1377, 1454, 1485, 1489, 1511, 1534, 1604, 1633, 1654, 3044, 3090, 3172, 3175, 3189, 3198, 3210, 3250, 3269, 3662
Zero-point energy: 113.4 kcal/mol
Entropy at 298.15 K (vibrations below 60 cm^-1 counted as 60): 409.1 J/(mol K)
Rotational constants (GHz): 2.464, 0.529, 0.519

**OB(O)c1ccc(S)cc1, C6H7BO2S**

Frequencies (harmonic, cm-1): 34, 79, 135, 138, 237, 274, 287, 399, 430, 452, 467, 493, 576, 595, 643, 660, 740, 767, 829, 848, 936, 964, 992, 994, 1029, 1038, 1112, 1133, 1150, 1216, 1291, 1339, 1390, 1407, 1440, 1538, 1598, 1645, 2718, 3149, 3180, 3187, 3198, 3860, 3897
Zero-point energy: 77.9 kcal/mol
Entropy at 298.15 K (vibrations below 60 cm^-1 counted as 60): 409.0 J/(mol K)
Rotational constants (GHz): 3.667, 0.530, 0.464